# Isomers (calculated, gas phase, 298.15 K)

## C3H5BrClNO (±0.17 kcal/mol)

isomer	ΔH relative to the lowest isomer listed (kcal/mol)
O/N=C(\Br)CCCl	0.0
O/N=C(/Br)CCCl	3.0

## C4H8ClNS (±0.17 kcal/mol)

isomer	ΔH relative to the lowest isomer listed (kcal/mol)
CSC/C=N/CCl	0.0
CSC/C=N\CCl	3.8

## C15H24ClF3N2OS (±0.3 kcal/mol)

isomer	ΔH relative to the lowest isomer listed (kcal/mol)
COCN1CSC[C@@H]2[C@@H](CC[C@H](N[C@@H]3C[C@H]3Cl)[C@@H]2C(F)(F)F)C1	0.0
COCN1CSC[C@@H]2[C@@H](CC[C@H](N[C@H]3C[C@H]3Cl)[C@H]2C(F)(F)F)C1	1.5
COCN1CSC[C@@H]2[C@@H](CC[C@H](N[C@@H]3C[C@@H]3Cl)[C@@H]2C(F)(F)F)C1	3.0
COCN1CSC[C@@H]2[C@H](CC[C@@H](N[C@@H]3C[C@@H]3Cl)[C@H]2C(F)(F)F)C1	4.5

## C14H29NSi (±0.3 kcal/mol)

isomer	ΔH relative to the lowest isomer listed (kcal/mol)
CN[C@@]1(C(C)C)C[C@@H]2CC[C@@H]([Si](C)(C)C)[C@@H]21	0.0
CN[C@@]1(C(C)C)C[C@@H]2CC[C@H]([Si](C)(C)C)[C@@H]21	5.3
CN[C@@]1(C(C)C)C[C@@H]2CC[C@@H]([Si](C)(C)C)[C@H]21	21.6

## C14H20ClNO (±0.3 kcal/mol)

isomer	ΔH relative to the lowest isomer listed (kcal/mol)
CO/C(Cc1ccc(Cl)cc1)=N/CC(C)(C)C	0.0
CO/C(Cc1ccc(Cl)cc1)=N\CC(C)(C)C	4.5

## C7H7BrOS (±0.5 kcal/mol)

isomer	ΔH relative to the lowest isomer listed (kcal/mol)
Sc1cccc(OCBr)c1	0.0
O=C[C@@H](CBr)c1cccs1	1.7
O/C(=C\c1cccs1)CBr	1.7
SCOc1cccc(Br)c1	1.8
O[C@@H](Br)/C=C/c1cccs1	5.6
C[S@@](=O)c1ccc(Br)cc1	9.0

## C13H19N7O4 (±1 kcal/mol)

isomer	ΔH relative to the lowest isomer listed (kcal/mol)
CO/C(=C/CN(/C=N/O)C(=O)c1ncncn1)[C@@H]1CO[C@@H](NN)C1	0.0
C#CN1CCC[C@@H]([C@H](NC)n2ncnn2)C[C@@H]1C(=O)OC[N+](=O)[O-]	49.3

## C19H26O3 (±0.3 kcal/mol)

isomer	ΔH relative to the lowest isomer listed (kcal/mol)
O=C(C[C@@H]1CCC[C@@H]2[C@@H]1CC[C@@H]1CCCO[C@H]12)c1ccoc1	0.0
O=C(C[C@@H]1CCC[C@@H]2[C@H]1CC[C@@H]1CCCO[C@H]12)c1ccoc1	6.9
O=C(C[C@@H]1CCC[C@@H]2[C@H]1CC[C@@H]1CCCO[C@@H]12)c1ccoc1	8.4
O=C(C[C@@H]1CCC[C@@H]2[C@@H]1CC[C@H]1CCCO[C@H]12)c1ccoc1	9.8